**Calculated reaction thermochemistry (gas phase, 298.15 K, ±1.1 kcal/mol)**

| reaction | type | heat of reaction (kcal/mol) | Gibbs energy of reaction (kcal/mol) | log10 K |
| --- | --- | --- | --- | --- |
| CN(C(=NO)n1ccnn1)C12CNCCC1CCCS2 + ClCl -> CN(C(=NO)n1ccnn1)C12CNCC(Cl)C1CCCS2 + Cl | chlorination of a saturated carbon | -25.0 | -24.0 | 17.6 |
| CN(C(=NO)n1ccnn1)C12CNCCC1CCCS2 + ClCl -> CN(C(=NO)n1ccnn1)C12CNC(Cl)CC1CCCS2 + Cl | chlorination of a saturated carbon | -33.3 | -32.9 | 24.1 |
| CN(C(=NO)n1ccnn1)C12CNCCC1CCCS2 + ClCl -> CN(C(=NO)n1cc(Cl)nn1)C12CNCCC1CCCS2 + Cl | chlorination of the aromatic ring | -21.5 | -20.8 | 15.2 |
| CN(C(=NO)n1ccnn1)C12CNCCC1CCCS2 + OO -> CN(C(=NO)n1ccnn1)C12CNCCC1CCCS2=O + O | oxidation of the sulfur atom with hydrogen peroxide | -52.1 | -49.6 | 36.4 |
| CN(C(=NO)n1ccnn1)C12CNCCC1CCCS2 + O[N+](=O)[O-] -> CN(C(=NO)n1cc([N+](=O)[O-])nn1)C12CNCCC1CCCS2 + O | nitration of the aromatic ring with nitric acid | -17.3 | -15.6 | 11.4 |
| CN(C(=NO)n1ccnn1)C12CNCCC1CCCS2 + ClCl -> CN(C(=NO)n1nncc1Cl)C12CNCCC1CCCS2 + Cl | chlorination of the aromatic ring | -22.9 | -22.3 | 16.3 |
| CN(C(=NO)n1ccnn1)C12CNCCC1CCCS2 + [H][H] -> CN(C(NO)n1ccnn1)C12CNCCC1CCCS2 | hydrogenation of the C=N bond | -15.7 | -7.1 | 5.2 |
| CN(C(=NO)n1ccnn1)C12CNCCC1CCCS2 + O[N+](=O)[O-] -> CN(C(=NO)n1nncc1[N+](=O)[O-])C12CNCCC1CCCS2 + O | nitration of the aromatic ring with nitric acid | -16.3 | -14.8 | 10.9 |